Reaction enthalpies from bond strengths (computed, isolated molecules, 298.15 K, bond dissociation enthalpies in kJ/mol, ±2 kJ/mol)

Brc1cccc(NCC2CC2)c1 + Cl → ClC1CC1CNc1cccc(Br)c1 + [H][H]
Broken: C-H in Brc1cccc(NCC2CC2)c1 457.0, Cl-H in Cl 431.1
Formed: C-Cl in ClC1CC1CNc1cccc(Br)c1 384.4, H-H in [H][H] 435.4
ΔH = 888.1 - 819.8 = 68.3 kJ/mol